## Effects of one substituent, calculated (gas phase, 298.15 K, ±2 kJ/mol)

### Bond dissociation enthalpy

substituent      molecule                     product                              bond dissociation enthalpy (kJ/mol)
amino            Nc1ccc(C2CO2)cc1             Nc1c[c]c(C2CO2)cc1 + [H]             471.5
phenyl           c1ccc(-c2ccc(C3CO3)cc2)cc1   [c]1cc(-c2ccccc2)ccc1C1CO1 + [H]     472.0
acetoxy          CC(=O)Oc1ccc(C2CO2)cc1       CC(=O)Oc1c[c]c(C2CO2)cc1 + [H]       473.2
chloro           Clc1ccc(C2CO2)cc1            Clc1c[c]c(C2CO2)cc1 + [H]            473.3
methylthio       CSc1ccc(C2CO2)cc1            CSc1c[c]c(C2CO2)cc1 + [H]            475.0
H                c1ccc(C2CO2)cc1              [c]1ccccc1C1CO1 + [H]                475.8
trifluoromethyl  FC(F)(F)c1ccc(C2CO2)cc1      FC(F)(F)c1c[c]c(C2CO2)cc1 + [H]      479.0
nitro            O=[N+]([O-])c1ccc(C2CO2)cc1  O=[N+]([O-])c1c[c]c(C2CO2)cc1 + [H]  479.8

### Deprotonation enthalpy

substituent      molecule           product                deprotonation enthalpy (kJ/mol)
nitro            O=[N+]([O-])CNCCO  O=[N+]([O-])[CH-]NCCO  1442.5
formyl           O=CCNCCO           O=C[CH-]NCCO           1464.9
acetyl           CC(=O)CNCCO        CC(=O)[CH-]NCCO        1467.0
carboxy          O=C(O)CNCCO        O=C(O)[CH-]NCCO        1488.6
methoxycarbonyl  COC(=O)CNCCO       COC(=O)[CH-]NCCO       1503.6
methylsulfonyl   CS(=O)(=O)CNCCO    CS(=O)(=O)[CH-]NCCO    1510.3
carbamoyl        NC(=O)CNCCO        NC(=O)[CH-]NCCO        1512.7
cyano            N#CCNCCO           N#C[CH-]NCCO           1535.7

### Loss of hydrogen from the alcohol

substituent          molecule                  product                             reaction enthalpy (kJ/mol)
tert-butyl           CC(=O)OCC(O)CC(C)(C)C     CC(=O)OCC(=O)CC(C)(C)C + [H][H]     60.3
H                    CC(=O)OCC(C)O             CC(=O)COC(C)=O + [H][H]             68.1
methylsulfonyl       CC(=O)OCC(O)CS(C)(=O)=O   CC(=O)OCC(=O)CS(C)(=O)=O + [H][H]   74.5
ethynyl              C#CCC(O)COC(C)=O          C#CCC(=O)COC(C)=O + [H][H]          76.5
dimethoxyphosphoryl  COP(=O)(CC(O)COC(C)=O)OC  COP(=O)(CC(=O)COC(C)=O)OC + [H][H]  77.3
carboxy              CC(=O)OCC(O)CC(=O)O       CC(=O)OCC(=O)CC(=O)O + [H][H]       77.5
carbamoyl            CC(=O)OCC(O)CC(N)=O       CC(=O)OCC(=O)CC(N)=O + [H][H]       79.2
cyano                CC(=O)OCC(O)CC#N          CC(=O)OCC(=O)CC#N + [H][H]          82.9